# Isomers, computed (isolated molecules, 298.15 K, machine-learned potential, ±0.01 eV)

## C8H13NO2

isomer: relative enthalpy (eV)
- C=CC/C(CC(=O)OC)=N\C: 0.000
- C=CC/C(CC(=O)OC)=N/C: 0.028

## C15H21N2O3P

- C#CC[P@@](C)C#C[C@@]1(OC2([N+](=O)[O-])CCC2)CCC[C@H]1N: 0.000
- C#CC[P@@](C)C#C[C@@]1(OC2([N+](=O)[O-])CCC2)CCC[C@@H]1N: 0.008
- C#CC[P@@](C)C#C[C@]1(OC2([N+](=O)[O-])CCC2)CCC[C@@H]1N: 0.018
- C#CC[P@@](C)C#C[C@]1(OC2([N+](=O)[O-])CCC2)CCC[C@H]1N: 0.033

## C5H4BrF3O2

- O=C1O[C@@H](Br)C[C@@H]1C(F)(F)F: 0.000
- O=C1O[C@@H](Br)C[C@H]1C(F)(F)F: 0.114

## C10H13N3S

- c1nnc2c(n1)C[C@@H]1SCCC[C@H]1C2: 0.000
- c1nnc2c(n1)C[C@@H]1SCCC[C@@H]1C2: 0.047